Distorted molecules, computed positions (Å), displacements from the relaxed shape (Å), forces (eV/Å, ±0.009) and work on the way back, half of force times distance (eV). Atoms in the order of the SMILES, hydrogens last

## O=C(O)CCC[C@H](Br)CC(=O)O

atom x y z dx dy dz Fx Fy Fz work
O1 -0.26 -0.87 2.64 -0.05 -0.01 -0.02 0.27 -1.31 0.55 0.01
C2 -0.28 0.29 2.41 -0.01 -0.03 -0.02 0.82 1.54 0.06 0.03
O3 0.59 1.21 2.88 0.02 -0.01 -0.10 1.07 -0.43 1.07 0.04
C4 -1.24 1.01 1.60 0.05 0.02 0.05 -3.50 0.27 -3.32 0.17
C5 -1.93 0.02 0.51 -0.01 -0.01 -0.04 2.71 -0.50 2.63 0.06
C6 -0.85 -0.58 -0.40 0.07 0.00 0.03 -2.53 0.57 -1.62 0.11
C7 -0.10 0.46 -1.31 0.04 0.05 -0.04 -0.87 -4.25 -0.43 0.12
Br8 -1.34 1.39 -2.37 0.01 0.00 0.09 -0.51 0.37 -0.95 0.05
C9 1.02 -0.27 -2.09 0.09 -0.01 0.02 -4.14 1.17 -2.74 0.22
C10 2.09 -0.65 -1.26 0.01 0.08 0.00 2.79 -3.57 -0.05 0.13
O11 2.29 -0.37 -0.12 -0.01 0.00 0.01 0.19 0.63 0.50 0.00
O12 2.91 -1.60 -1.93 0.04 -0.02 0.00 -1.93 1.87 0.03 0.06
H13 1.22 0.79 3.50 0.04 0.08 -0.03 -0.45 0.11 -0.51 0.00
H14 -0.86 1.87 0.98 -0.04 0.02 -0.08 0.06 -0.80 1.20 0.06
H15 -2.03 1.43 2.28 0.03 0.03 0.07 0.69 -0.29 -0.51 0.01
H16 -2.43 -0.81 1.03 -0.03 -0.03 -0.06 0.25 0.31 -0.07 0.01
H17 -2.63 0.47 -0.10 0.06 -0.09 -0.09 -1.59 1.48 -0.96 0.07
H18 -0.21 -1.16 0.19 -0.02 0.01 0.05 1.37 -0.74 0.62 0.00
H19 -1.45 -1.28 -1.06 -0.01 -0.01 0.04 1.03 0.56 0.26 0.00
H20 0.32 1.17 -0.74 0.00 -0.01 -0.09 1.71 2.75 2.31 0.12
H21 0.51 -1.08 -2.70 -0.01 0.02 -0.03 0.97 0.35 1.05 0.02
H22 1.34 0.39 -2.89 0.00 -0.04 -0.04 0.49 0.28 -0.02 0.01
H23 3.62 -1.76 -1.35 0.02 0.04 -0.02 1.12 -0.37 0.90 0.01

Sum of the work: 1.28 eV. Energy above the relaxed shape: 1.28 eV

## C#CCC(=O)C(=O)Cc1ccco1

atom x y z dx dy dz Fx Fy Fz work
C1 1.35 1.70 -1.47 0.01 -0.01 0.01 0.63 -0.15 2.74 -0.02
C2 1.64 1.65 -0.28 -0.01 0.00 0.04 -0.66 0.31 -3.45 0.07
C3 1.93 1.48 1.09 -0.01 -0.01 -0.01 0.20 0.07 1.61 0.01
C4 1.04 0.40 1.65 -0.01 0.01 0.00 -0.23 2.19 -0.86 -0.01
O5 1.42 -0.62 2.09 -0.04 0.04 0.00 1.33 -2.96 1.23 0.09
C6 -0.44 0.70 1.69 0.01 0.02 0.03 0.40 -2.29 -1.33 0.04
O7 -0.80 1.79 1.92 0.03 -0.01 -0.01 -1.15 2.94 0.85 0.04
C8 -1.33 -0.47 1.35 0.03 0.02 -0.01 -0.70 -1.38 1.01 0.03
C9 -1.13 -0.90 -0.09 0.03 0.02 -0.04 -1.13 1.60 3.47 0.07
C10 -0.39 -1.85 -0.63 0.00 0.02 0.00 1.75 -1.84 0.73 0.02
C11 -0.58 -1.70 -2.00 -0.01 0.02 0.04 1.04 -1.41 -3.15 0.08
C12 -1.41 -0.68 -2.22 0.02 0.01 -0.02 -1.00 0.97 0.78 0.01
O13 -1.78 -0.16 -0.99 0.02 0.02 0.01 -0.02 0.01 -1.31 0.01
H14 1.09 1.76 -2.48 0.01 -0.02 0.03 -0.21 0.06 -0.88 0.01
H15 2.97 1.22 1.28 -0.01 0.01 0.01 0.20 -0.22 -0.10 0.00
H16 1.73 2.39 1.66 0.01 -0.02 0.03 -0.12 0.23 -0.05 0.00
H17 -1.09 -1.33 2.07 0.00 -0.02 0.05 -0.21 1.16 -1.23 0.04
H18 -2.37 -0.15 1.55 0.02 0.04 0.01 0.64 -0.23 -0.36 0.00
H19 0.26 -2.56 -0.09 0.02 0.01 0.03 -0.61 0.59 -0.49 0.01
H20 -0.12 -2.32 -2.81 0.00 -0.02 0.02 -0.45 0.56 0.82 0.00
H21 -1.92 -0.22 -3.05 -0.04 0.00 0.01 0.32 -0.21 -0.02 0.01

Sum of the work: 0.51 eV. Energy above the relaxed shape: 0.51 eV